Electron affinities of radicals, calculated (isolated molecules, 298.15 K, ±1.9 kJ/mol)

radical	anion	electron affinity (kJ/mol)
COOCC(O)C[O]	COOCC(O)C[O-]	248.2
COOCC([O])CO	COOCC([O-])CO	261.9